## Conformers, calculated (gas phase, atoms numbered as in the SMILES, hydrogens last, ±0.4 kJ/mol)

### CSCO/C=C\[C@H]1CO1

conformer	shape	energy above the lowest (kJ/mol)
1	C1-S2-C3-O4 -61°; S2-C3-O4-C5 -66°; C3-O4-C5-C6 165°; C5-C6-C7-C8 152°	0.00
2	C1-S2-C3-O4 64°; S2-C3-O4-C5 70°; C3-O4-C5-C6 169°; C5-C6-C7-C8 153°	0.86
3	C1-S2-C3-O4 63°; S2-C3-O4-C5 69°; C3-O4-C5-C6 -174°; C5-C6-C7-C8 151°	0.93
4	C1-S2-C3-O4 62°; S2-C3-O4-C5 69°; C3-O4-C5-C6 -170°; C5-C6-C7-C8 154°	1.03

### C#CN(N)C#Cc1ccc(C)c(C(N)=O)c1[C@H](C)CS(C)(=O)=O

conformer	shape	energy above the lowest (kJ/mol)
1	C2-N3-N4-H25 -109°; C10-C12-C13-N14 98°; C12-C13-N14-H32 16°; C12-C16-C17-C18 -109°; C16-C17-C19-S20 -81°; hydrogen bond N14-H···O23 2.08 Å	0.00
2	C2-N3-N4-H25 -51°; C10-C12-C13-N14 105°; C12-C13-N14-H32 22°; C12-C16-C17-C18 -107°; C16-C17-C19-S20 -117°; hydrogen bond N14-H···O23 2.09 Å	5.22
3	C2-N3-N4-H25 -69°; C10-C12-C13-N14 -85°; C12-C13-N14-H32 -6°; C12-C16-C17-C18 -110°; C16-C17-C19-S20 -143°	7.43
4	C2-N3-N4-H25 -133°; C10-C12-C13-N14 -90°; C12-C13-N14-H32 -177°; C12-C16-C17-C18 -110°; C16-C17-C19-S20 -139°	13.74

### methylthiocyclohexane, CSC1CCCCC1

conformer	shape	energy above the lowest (kJ/mol)
1	C1-S2-C3-C4 169°; S2 on C3 equatorial	0.00
2	C1-S2-C3-C4 64°; S2 on C3 equatorial	2.19
3	C1-S2-C3-C4 -73°; S2 on C3 axial	3.36
4	C1-S2-C3-C4 89°; S2 on C3 axial	21.21
5	C1-S2-C3-C4 -166°	23.16

### CO/C(CC(C)C)=N/Cc1ccco1

conformer	shape	energy above the lowest (kJ/mol)
1	C1-O2-C3-C4 178°; O2-C3-C4-C5 -105°; C3-C4-C5-C6 56°; C3-N8-C9-C10 -105°; N8-C9-C10-C11 -3°	0.00
2	C1-O2-C3-C4 177°; O2-C3-C4-C5 -101°; C3-C4-C5-C6 54°; C3-N8-C9-C10 -118°; N8-C9-C10-C11 -112°	1.49
3	C1-O2-C3-C4 -179°; O2-C3-C4-C5 69°; C3-C4-C5-C6 62°; C3-N8-C9-C10 179°; N8-C9-C10-C11 0°	2.05
4	C1-O2-C3-C4 -178°; O2-C3-C4-C5 94°; C3-C4-C5-C6 176°; C3-N8-C9-C10 179°; N8-C9-C10-C11 1°	3.99

### NC(=O)c1cccc(/C=C/Oc2ccccc2)c1

conformer	shape	energy above the lowest (kJ/mol)
1	H19-N1-C2-O3 -160°; N1-C2-C4-C5 18°; C7-C8-C9-C10 -161°; C9-C10-O11-C12 -151°; C10-O11-C12-C13 -154°	0.00
2	H19-N1-C2-O3 9°; N1-C2-C4-C5 -17°; C7-C8-C9-C10 -169°; C9-C10-O11-C12 155°; C10-O11-C12-C13 -29°	0.18
3	H19-N1-C2-O3 -10°; N1-C2-C4-C5 -159°; C7-C8-C9-C10 -157°; C9-C10-O11-C12 -150°; C10-O11-C12-C13 -155°	0.69
4	H19-N1-C2-O3 10°; N1-C2-C4-C5 162°; C7-C8-C9-C10 -156°; C9-C10-O11-C12 2°; C10-O11-C12-C13 -95°	4.18

### CC(C)(COC(F)(F)F)c1cnncc1C(F)(F)S(=O)(=O)CBr

conformer	shape	energy above the lowest (kJ/mol)
1	C1-C2-C4-O5 62°; C2-C4-O5-C6 160°; C4-O5-C6-F7 178°; C1-C2-C10-C11 -6°; C14-C15-C16-F17 -43°	0.00
2	C1-C2-C4-O5 61°; C2-C4-O5-C6 -159°; C4-O5-C6-F7 -53°; C1-C2-C10-C11 5°; C14-C15-C16-F17 43°	1.20
3	C1-C2-C4-O5 54°; C2-C4-O5-C6 176°; C4-O5-C6-F7 -62°; C1-C2-C10-C11 -125°; C14-C15-C16-F17 -164°	3.82
4	C1-C2-C4-O5 61°; C2-C4-O5-C6 177°; C4-O5-C6-F7 59°; C1-C2-C10-C11 112°; C14-C15-C16-F17 -43°	8.15
5	C1-C2-C4-O5 -58°; C2-C4-O5-C6 174°; C4-O5-C6-F7 178°; C1-C2-C10-C11 -50°; C14-C15-C16-F17 144°	8.65